Computed reaction enthalpies from bond strengths (gas phase, 298.15 K, bond dissociation enthalpies in kcal/mol, machine-learned potential, ±0.4 kcal/mol)

CNCC(N)=O + hydrogen, [H][H] → methylamine, CN + acetamide, CC(N)=O; broken N-C in CNCC(N)=O 81.2, H-H in hydrogen, [H][H] 104.1; formed N-H in methylamine, CN 99.5, C-H in acetamide, CC(N)=O 98.5; ΔH 185.3 - 198.0 = -12.7 kcal/mol